Reaction enthalpies from bond strengths (calculated, gas phase, 298.15 K, bond dissociation enthalpies in kJ/mol, ±2 kJ/mol):

NCc1cnccc1C=O + O -> NCO + O=Cc1ccncc1: ΔH 35.0 kJ/mol
  broken: C-C in NCc1cnccc1C=O 408.3, O-H in O 496.4
  formed: C-O in NCO 386.6, C-H in O=Cc1ccncc1 483.1

NCc1cnccc1CO + BrBr -> NCBr + OCc1ccncc1Br: ΔH -21.7 kJ/mol
  broken: C-C in NCc1cnccc1CO 416.6, Br-Br in BrBr 192.5
  formed: C-Br in NCBr 285.1, C-Br in OCc1ccncc1Br 345.7